Vibrations of CS(=O)(=O)[C@@H]1CC[C@H](Cc2ncn[nH]2)[C@H](Nc2ccccc2S)O1, C15H20N4O3S2 (calculated, isolated molecules, harmonic)

Harmonic vibrations (cm^-1): 25, 31, 43, 45, 68, 72, 91, 107, 111, 148, 152, 165, 170, 181, 189, 218, 234, 251, 283, 297, 314, 342, 354, 360, 388, 422, 441, 446, 457, 474, 501, 506, 550, 590, 609, 642, 650, 675, 705, 712, 729, 735, 737, 762, 776, 808, 832, 855, 869, 877, 904, 909, 925, 931, 963, 974, 974, 980, 989, 991, 1032, 1047, 1055, 1060, 1080, 1114, 1118, 1129, 1147, 1151, 1168, 1179, 1188, 1213, 1217, 1246, 1264, 1275, 1301, 1308, 1310, 1320, 1329, 1339, 1346, 1352, 1357, 1364, 1378, 1384, 1386, 1406, 1416, 1437, 1456, 1466, 1474, 1481, 1493, 1499, 1509, 1521, 1553, 1598, 1628, 1643, 2667, 2993, 3019, 3058, 3059, 3064, 3066, 3083, 3103, 3131, 3137, 3171, 3181, 3185, 3195, 3206, 3214, 3270, 3588, 3616
Zero-point energy: 923 kJ/mol
Entropy at 298.15 K (vibrations below 60 cm^-1 counted as 60): 660.7 J/(mol K)
Rotational constants (GHz): 0.284, 0.140, 0.105